Proton affinities (calculated, gas phase, 298.15 K, ±0.02 eV)

CCCC(OC)(OC)c1ccncc1

ion formed: atom | proton affinity (eV)
CCCC(OC)(OC)c1cc[nH+]cc1: N | 9.917

CN(CS)C(=O)CC(N)=O

CN(CS)C(=[OH+])CC(N)=O: O | 9.653
CN(C[SH2+])C(=O)CC(N)=O: S | 8.621

C=CCOC=C[Si](C)(C)C

C=CC[OH+]C=C[Si](C)(C)C: O | 8.400